Bond lengths and angles of O=C(Cc1cnoc1)c1cc(NS(=O)(=O)c2ccccc2)cnn1 (calculated, isolated molecules, atoms numbered as in the SMILES, hydrogens last):

bond: length (Å)
- O1=C2: 1.211
- C2-C3: 1.513
- C3-C4: 1.497
- C4:C5: 1.423
- C5:N6: 1.307
- N6:O7: 1.393
- O7:C8: 1.341
- C2-C9: 1.502
- C9:C10: 1.393
- C10:C11: 1.376
- C11-N12: 1.408
- N12-S13: 1.678
- S13=O14: 1.423
- S13=O15: 1.422
- S13-C16: 1.757
- C16:C17: 1.393
- C17:C18: 1.389
- C18:C19: 1.393
- C19:C20: 1.391
- C20:C21: 1.390
- C11:C22: 1.402
- C22:N23: 1.328
- N23:N24: 1.333
- C8:C4: 1.356
- N24:C9: 1.330
- C21:C16: 1.392
- C3-H25: 1.087
- C3-H26: 1.087
- C5-H27: 1.078
- C8-H28: 1.076
- C10-H29: 1.081
- N12-H30: 1.013
- C17-H31: 1.081
- C18-H32: 1.080
- C19-H33: 1.081
- C20-H34: 1.080
- C21-H35: 1.080
- C22-H36: 1.080

angle: value (degrees)
- O1-C2-C3: 122.9
- O1-C2-C9: 120.1
- C3-C2-C9: 116.9
- C2-C3-C4: 108.5
- C3-C4-C5: 128.0
- C3-C4-C8: 129.2
- C5-C4-C8: 102.6
- C4-C5-N6: 112.5
- C5-N6-O7: 105.3
- N6-O7-C8: 108.7
- O7-C8-C4: 110.8
- C2-C9-C10: 119.2
- C2-C9-N24: 116.7
- C10-C9-N24: 124.0